**Computed conformers (gas phase, atoms numbered as in the SMILES, hydrogens last, ±0.1 kcal/mol)**

[SiH3]CO/C=C\C1CC1

{"conformer": "1", "shape": "Si1-C2-O3-C4 -179°; C2-O3-C4-C5 179°; C4-C5-C6-C7 144°", "delta_e_kcal_per_mol": 0.00}
{"conformer": "2", "shape": "Si1-C2-O3-C4 -78°; C2-O3-C4-C5 158°; C4-C5-C6-C7 -149°", "delta_e_kcal_per_mol": 0.90}
{"conformer": "3", "shape": "Si1-C2-O3-C4 -179°; C2-O3-C4-C5 163°; C4-C5-C6-C7 36°", "delta_e_kcal_per_mol": 1.43}
{"conformer": "4", "shape": "Si1-C2-O3-C4 -179°; C2-O3-C4-C5 -178°; C4-C5-C6-C7 48°", "delta_e_kcal_per_mol": 1.67}
{"conformer": "5", "shape": "Si1-C2-O3-C4 80°; C2-O3-C4-C5 -157°; C4-C5-C6-C7 36°", "delta_e_kcal_per_mol": 2.30}

C#C[C@@H](C=C)OC=C

{"conformer": "1", "shape": "C2-C3-C4-C5 -4°; C2-C3-O6-C7 74°; C3-O6-C7-C8 -4°", "delta_e_kcal_per_mol": 0.00}
{"conformer": "2", "shape": "C2-C3-C4-C5 125°; C2-C3-O6-C7 73°; C3-O6-C7-C8 -4°", "delta_e_kcal_per_mol": 0.36}
{"conformer": "3", "shape": "C2-C3-C4-C5 -3°; C2-C3-O6-C7 -62°; C3-O6-C7-C8 -178°", "delta_e_kcal_per_mol": 1.15}
{"conformer": "4", "shape": "C2-C3-C4-C5 -112°; C2-C3-O6-C7 160°; C3-O6-C7-C8 1°", "delta_e_kcal_per_mol": 1.29}
{"conformer": "5", "shape": "C2-C3-C4-C5 -15°; C2-C3-O6-C7 -64°; C3-O6-C7-C8 2°", "delta_e_kcal_per_mol": 1.71}

C#C[C@@H](C=C)O/C=C/Br

{"conformer": "1", "shape": "C2-C3-C4-C5 -5°; C2-C3-O6-C7 73°; C3-O6-C7-C8 -5°", "delta_e_kcal_per_mol": 0.00}
{"conformer": "2", "shape": "C2-C3-C4-C5 -117°; C2-C3-O6-C7 71°; C3-O6-C7-C8 -3°", "delta_e_kcal_per_mol": 0.28}
{"conformer": "3", "shape": "C2-C3-C4-C5 -3°; C2-C3-O6-C7 -61°; C3-O6-C7-C8 177°", "delta_e_kcal_per_mol": 0.88}
{"conformer": "4", "shape": "C2-C3-C4-C5 -13°; C2-C3-O6-C7 -64°; C3-O6-C7-C8 2°", "delta_e_kcal_per_mol": 1.14}
{"conformer": "5", "shape": "C2-C3-C4-C5 -112°; C2-C3-O6-C7 162°; C3-O6-C7-C8 2°", "delta_e_kcal_per_mol": 1.31}

C#C[C@@H](C=C)O/C=C/C(N)=O

{"conformer": "1", "shape": "C2-C3-C4-C5 -6°; C2-C3-O6-C7 72°; C3-O6-C7-C8 -3°; C7-C8-C9-N10 179°; C8-C9-N10-H19 -173°", "delta_e_kcal_per_mol": 0.00}
{"conformer": "2", "shape": "C2-C3-C4-C5 -7°; C2-C3-O6-C7 68°; C3-O6-C7-C8 -177°; C7-C8-C9-N10 -179°; C8-C9-N10-H19 178°", "delta_e_kcal_per_mol": 0.98}
{"conformer": "3", "shape": "C2-C3-C4-C5 -15°; C2-C3-O6-C7 -64°; C3-O6-C7-C8 2°; C7-C8-C9-N10 -179°; C8-C9-N10-H19 177°", "delta_e_kcal_per_mol": 1.31}
{"conformer": "4", "shape": "C2-C3-C4-C5 132°; C2-C3-O6-C7 -53°; C3-O6-C7-C8 -177°; C7-C8-C9-N10 178°; C8-C9-N10-H19 -14°", "delta_e_kcal_per_mol": 1.40}
{"conformer": "5", "shape": "C2-C3-C4-C5 -111°; C2-C3-O6-C7 161°; C3-O6-C7-C8 1°; C7-C8-C9-N10 -179°; C8-C9-N10-H19 172°", "delta_e_kcal_per_mol": 1.42}